## Computed electron affinities of radicals (gas phase, 298.15 K, ±0.5 kcal/mol)

| radical | anion | electron affinity (kcal/mol) |
| --- | --- | --- |
| [NH]Cc1cc(Cc2ccccc2)[nH]n1 | [NH-]Cc1cc(Cc2ccccc2)[nH]n1 | 19.8 |
| [NH]Nc1nc(CO)ns1 | [NH-]Nc1nc(CO)ns1 | 37.9 |
| COC(=O)COC(=O)[C](O)Br | COC(=O)COC(=O)[C-](O)Br | 40.3 |
| NNc1nc(C[O])ns1 | NNc1nc(C[O-])ns1 | 50.7 |
| N[N]c1nc(CO)ns1 | N[N-]c1nc(CO)ns1 | 52.2 |
| N#CC([NH])C(=O)OCF | N#CC([NH-])C(=O)OCF | 53.1 |
| N#C[C](N)C(=O)OCF | N#C[C-](N)C(=O)OCF | 53.7 |
| COC(=O)[CH]OC(=O)C(O)Br | COC(=O)[CH-]OC(=O)C(O)Br | 53.8 |
| CC=CC(=O)[CH]C#N | CC=CC(=O)[CH-]C#N | 67.0 |
| NCC1=N[N]C(Cc2ccccc2)=C1 | NCc1cc(Cc2ccccc2)[n-]n1 | 69.5 |